# Bond strengths (calculated, gas phase, 298.15 K, machine-learned potential, ±1.8 kJ/mol)

## C=C(O)CC(=O)OC

bond  radicals formed                           bond dissociation enthalpy (kJ/mol)
C-O   C=[C]CC(=O)OC + [OH] (hydroxyl radical)   468.3
C-C   C=[C]O + [CH2]C(=O)OC                     413.0
C-C   [CH2]C(=C)O + CO[C]=O                     343.6
C-O   C=C(O)C[C]=O + C[O] (methoxy radical)     427.1
C-O   C=C(O)CC([O])=O + [CH3] (methyl radical)  375.5
C-H   [CH]=C(O)CC(=O)OC + [H] (hydrogen atom)   482.1
O-H   C=C([O])CC(=O)OC + [H] (hydrogen atom)    363.4
C-H   C=C(O)[CH]C(=O)OC + [H] (hydrogen atom)   347.2
C-H   [CH2]OC(=O)CC(=C)O + [H] (hydrogen atom)  419.2

## C=C(O)CC(C)=O

bond  radicals formed                          bond dissociation enthalpy (kJ/mol)
C-O   C=[C]CC(C)=O + [OH] (hydroxyl radical)   465.0
C-C   C=[C]O + [CH2]C(C)=O                     405.6
C-C   [CH2]C(=C)O + C[C]=O (acetyl radical)    302.0
C-C   C=C(O)C[C]=O + [CH3] (methyl radical)    361.9
C-H   [CH]=C(O)CC(C)=O + [H] (hydrogen atom)   481.8
O-H   C=C([O])CC(C)=O + [H] (hydrogen atom)    360.2
C-H   C=C(O)[CH]C(C)=O + [H] (hydrogen atom)   323.1
C-H   [CH2]C(=O)CC(=C)O + [H] (hydrogen atom)  402.2

## C=C(O)CC1CC1

bond  radicals formed                        bond dissociation enthalpy (kJ/mol)
C-O   C=[C]CC1CC1 + [OH] (hydroxyl radical)  458.7
C-C   C=[C]O + [CH2]C1CC1                    414.6
C-C   [CH2]C(=C)O + [CH]1CC1                 362.0
C-H   [CH]=C(O)CC1CC1 + [H] (hydrogen atom)  474.8
O-H   C=C([O])CC1CC1 + [H] (hydrogen atom)   357.3
C-H   C=C(O)[CH]C1CC1 + [H] (hydrogen atom)  363.3
C-H   C=C(O)C[C]1CC1 + [H] (hydrogen atom)   446.3
C-H   C=C(O)CC1[CH]C1 + [H] (hydrogen atom)  455.3

## C=C(O)CC1CCC1

bond  radicals formed                         bond dissociation enthalpy (kJ/mol)
C-O   C=[C]CC1CCC1 + [OH] (hydroxyl radical)  458.1
C-C   C=[C]O + [CH2]C1CCC1                    423.4
C-C   [CH2]C(=C)O + [CH]1CCC1                 328.9
C-H   [CH]=C(O)CC1CCC1 + [H] (hydrogen atom)  474.0
O-H   C=C([O])CC1CCC1 + [H] (hydrogen atom)   356.6
C-H   C=C(O)[CH]C1CCC1 + [H] (hydrogen atom)  368.5
C-H   C=C(O)C[C]1CCC1 + [H] (hydrogen atom)   413.3
C-H   C=C(O)CC1[CH]CC1 + [H] (hydrogen atom)  419.8
C-H   C=C(O)CC1C[CH]C1 + [H] (hydrogen atom)  418.2

## C=C(O)CC1CO1

bond  radicals formed                        bond dissociation enthalpy (kJ/mol)
C-O   C=[C]CC1CO1 + [OH] (hydroxyl radical)  467.1
C-C   C=[C]O + [CH2]C1CO1                    423.1
C-C   [CH2]C(=C)O + [CH]1CO1                 358.1
C-H   [CH]=C(O)CC1CO1 + [H] (hydrogen atom)  481.3
O-H   C=C([O])CC1CO1 + [H] (hydrogen atom)   361.4
C-H   C=C(O)[CH]C1CO1 + [H] (hydrogen atom)  374.3
C-H   C=C(O)C[C]1CO1 + [H] (hydrogen atom)   431.1
C-H   C=C(O)CC1[CH]O1 + [H] (hydrogen atom)  439.5

## C=C(O)CC=O

bond  radicals formed                        bond dissociation enthalpy (kJ/mol)
C-O   C=[C]CC=O + [OH] (hydroxyl radical)    461.5
C-C   C=[C]O + [CH2]C=O                      394.9
C-C   [CH2]C(=C)O + [CH]=O (formyl radical)  296.7
C-H   [CH]=C(O)CC=O + [H] (hydrogen atom)    477.6
O-H   C=C([O])CC=O + [H] (hydrogen atom)     358.2
C-H   C=C(O)[CH]C=O + [H] (hydrogen atom)    317.4
C-H   C=C(O)C[C]=O + [H] (hydrogen atom)     376.6